# Proton affinities (calculated, isolated molecules, 298.15 K, ±0.02 eV)

## C#Cc1ccc(C(=O)OO)cc1

ion formed	atom	proton affinity (eV)
C#Cc1ccc(C(=[OH+])OO)cc1	O	8.492

## C=Cc1ccc(-c2ccncc2)cc1

ion formed	atom	proton affinity (eV)
C=Cc1ccc(-c2cc[nH+]cc2)cc1	N	9.961

## C=Cc1ccc(C(N)=O)cc1

ion formed	atom	proton affinity (eV)
C=Cc1ccc(C(N)=[OH+])cc1	O	9.322

## C=Cc1ccc(CO)cc1

ion formed	atom	proton affinity (eV)
C=Cc1ccc(C[OH2+])cc1	O	8.353

## CC#Cc1ccc(C(=O)O)cc1

ion formed	atom	proton affinity (eV)
CC#Cc1ccc(C(O)=[OH+])cc1	O	8.692

## CC(=O)Cc1ccc(CN)cc1

ion formed	atom	proton affinity (eV)
CC(=O)Cc1ccc(C[NH3+])cc1	N	9.669
CC(=[OH+])Cc1ccc(CN)cc1	O	8.979